**Computed electron affinities of radicals (gas phase, 298.15 K, ±0.02 eV)**

{"radical": "[CH2]C(=O)c1cc(O)cc(N(C)C)c1", "anion": "[CH2-]C(=O)c1cc(O)cc(N(C)C)c1", "electron_affinity_ev": 2.067}
{"radical": "COCC(O)C=CC(=O)[C](F)F", "anion": "COCC(O)C=CC(=O)[C-](F)F", "electron_affinity_ev": 2.407}
{"radical": "CC(=O)c1cc([O])cc(N(C)C)c1", "anion": "CC(=O)c1cc([O-])cc(N(C)C)c1", "electron_affinity_ev": 2.506}
{"radical": "COCC([O])C=CC(=O)C(F)F", "anion": "COCC([O-])C=CC(=O)C(F)F", "electron_affinity_ev": 2.745}